# Computed conformers (gas phase, atoms numbered as in the SMILES, hydrogens last, ±0.4 kJ/mol)

## O=C(O)c1cocc1-c1ccccc1

conformer: shape | energy above the lowest (kJ/mol)
1: O1-C2-O3-H15 0°; O1-C2-C4-C5 178°; C7-C8-C9-C10 -43° | 0.00
2: O1-C2-O3-H15 0°; O1-C2-C4-C5 -7°; C7-C8-C9-C10 128° | 3.13
3: O1-C2-O3-H15 179°; O1-C2-C4-C5 10°; C7-C8-C9-C10 56° | 12.83
4: O1-C2-O3-H15 170°; O1-C2-C4-C5 144°; C7-C8-C9-C10 -136° | 25.50

## NC(=O)CC=C=Cc1ccccc1

1: H14-N1-C2-O3 169°; N1-C2-C4-C5 63°; C2-C4-C5-C6 -101°; C6-C7-C8-C9 14° | 0.00
2: H14-N1-C2-O3 169°; N1-C2-C4-C5 71°; C2-C4-C5-C6 -104°; C6-C7-C8-C9 10° | 0.11
3: H14-N1-C2-O3 172°; N1-C2-C4-C5 132°; C2-C4-C5-C6 -128°; C6-C7-C8-C9 3° | 1.97
4: H14-N1-C2-O3 -174°; N1-C2-C4-C5 -154°; C2-C4-C5-C6 129°; C6-C7-C8-C9 -3° | 2.35
5: H14-N1-C2-O3 172°; N1-C2-C4-C5 112°; C2-C4-C5-C6 -119°; C6-C7-C8-C9 -1° | 2.90

## CCOC(C)(C)NS(=O)(=O)c1cnc(OC)s1

1: C1-C2-O3-C4 -164°; C2-O3-C4-C5 -173°; O3-C4-N7-S8 -171°; C4-N7-S8-O9 -157°; N7-S8-C11-C12 -125° | 0.00
2: C1-C2-O3-C4 167°; C2-O3-C4-C5 53°; O3-C4-N7-S8 157°; C4-N7-S8-O9 174°; N7-S8-C11-C12 -105° | 1.39
3: C1-C2-O3-C4 171°; C2-O3-C4-C5 56°; O3-C4-N7-S8 106°; C4-N7-S8-O9 -37°; N7-S8-C11-C12 -122° | 2.26
4: C1-C2-O3-C4 -175°; C2-O3-C4-C5 -46°; O3-C4-N7-S8 73°; C4-N7-S8-O9 61°; N7-S8-C11-C12 103° | 3.52
5: C1-C2-O3-C4 -164°; C2-O3-C4-C5 -172°; O3-C4-N7-S8 -170°; C4-N7-S8-O9 -24°; N7-S8-C11-C12 55° | 6.57

## FC(F)(F)c1nsc(Oc2ccccc2)n1

1: F1-C2-C5-N6 -120°; S7-C8-O9-C10 -177°; C8-O9-C10-C11 60° | 0.00
2: F1-C2-C5-N6 -180°; S7-C8-O9-C10 0°; C8-O9-C10-C11 -91° | 3.71

## O=C(O)CN[C@H](C(=O)O)c1cccs1

1: O1-C2-O3-H15 0°; O1-C2-C4-N5 6°; C2-C4-N5-C6 67°; C4-N5-C6-C7 -163°; N5-C6-C7-O8 8° | 0.00
2: O1-C2-O3-H15 0°; O1-C2-C4-N5 -9°; C2-C4-N5-C6 -70°; C4-N5-C6-C7 -81°; N5-C6-C7-O8 156°; hydrogen bond O9-H···N5 1.98 Å | 0.67
3: O1-C2-O3-H15 -1°; O1-C2-C4-N5 -12°; C2-C4-N5-C6 68°; C4-N5-C6-C7 163°; N5-C6-C7-O8 -30° | 0.88
4: O1-C2-O3-H15 -1°; O1-C2-C4-N5 -16°; C2-C4-N5-C6 159°; C4-N5-C6-C7 85°; N5-C6-C7-O8 -162°; hydrogen bond O9-H···N5 1.89 Å | 4.40
5: O1-C2-O3-H15 -1°; O1-C2-C4-N5 -18°; C2-C4-N5-C6 163°; C4-N5-C6-C7 -161°; N5-C6-C7-O8 10° | 6.80

## N[C@]1(C(=O)Oc2cnc[nH]2)C[C@H]2CNC[C@H]21

1: H17-N1-C2-C3 65°; N1-C2-C3-O4 -142°; C2-C3-O5-C6 175°; C3-O5-C6-C7 -178°; hydrogen bond N10-H···O4 2.06 Å | 0.00
2: H17-N1-C2-C3 62°; N1-C2-C3-O4 -108°; C2-C3-O5-C6 -178°; C3-O5-C6-C7 180°; hydrogen bond N10-H···O4 2.05 Å | 1.10
3: H17-N1-C2-C3 65°; N1-C2-C3-O4 71°; C2-C3-O5-C6 178°; C3-O5-C6-C7 -179°; hydrogen bond N10-H···O4 2.04 Å | 1.30
4: H17-N1-C2-C3 -48°; N1-C2-C3-O4 28°; C2-C3-O5-C6 -174°; C3-O5-C6-C7 176°; hydrogen bond N10-H···O4 2.05 Å | 1.95
5: H17-N1-C2-C3 -67°; N1-C2-C3-O4 -109°; C2-C3-O5-C6 -178°; C3-O5-C6-C7 177°; hydrogen bond N10-H···O4 2.05 Å | 6.77